Calculated bond dissociation enthalpies (isolated molecules, 298.15 K, some bonds left out, machine-learned potential, ±0.4 kcal/mol)

N#CCC=NCC=O

bond: radicals formed, bond dissociation enthalpy (kcal/mol)
C-C: [C]#N + [CH2]C=NCC=O, 107.0
C-H: N#CC[C]=NCC=O + [H] (hydrogen atom), 99.1
C-H: N#CCC=NC[C]=O + [H] (hydrogen atom), 89.8
C-H: N#C[CH]C=NCC=O + [H] (hydrogen atom), 85.3
C-C: [CH2]C#N + [CH]=NCC=O, 82.0
C-H: N#CCC=N[CH]C=O + [H] (hydrogen atom), 81.3
C-C: [CH2]N=CCC#N + [CH]=O (formyl radical), 70.0
C-N: [N]=CCC#N + [CH2]C=O, 68.3

CN(C)C=CC#N

C-C: [CH]=CN(C)C + [C]#N, 137.3
C-H: CN(C)C=[C]C#N + [H] (hydrogen atom), 108.0
C-H: CN(C)[C]=CC#N + [H] (hydrogen atom), 106.7
C-N: C[N]C + [CH]=CC#N, 102.7
C-H: [CH2]N(C)C=CC#N + [H] (hydrogen atom), 91.4
C-N: [CH3] (methyl radical) + C[N]C=CC#N, 70.2

C1=CC(C2CC2)C=CN1

C-H: [C]1=CNC=CC1C1CC1 + [H] (hydrogen atom), 113.1
C-H: [C]1=CC(C2CC2)C=CN1 + [H] (hydrogen atom), 111.6
C-H: [CH]1CC1C1C=CNC=C1 + [H] (hydrogen atom), 108.6
C-H: C1=CC([C]2CC2)C=CN1 + [H] (hydrogen atom), 106.6
N-H: C1=CC(C2CC2)C=C[N]1 + [H] (hydrogen atom), 81.2
C-H: C1=C[C](C2CC2)C=CN1 + [H] (hydrogen atom), 71.7
C-C: [CH]1C=CNC=C1 + [CH]1CC1, 70.6

OC#CCC1CCC1

C-O: [OH] (hydroxyl radical) + [C]#CCC1CCC1, 120.3
C-C: [C]#CO + [CH2]C1CCC1, 117.1
C-H: OC#CCC1[CH]CC1 + [H] (hydrogen atom), 100.5
C-H: OC#CCC1C[CH]C1 + [H] (hydrogen atom), 100.1
C-H: OC#CC[C]1CCC1 + [H] (hydrogen atom), 99.5
C-H: OC#C[CH]C1CCC1 + [H] (hydrogen atom), 88.3
C-C: [CH2]C#CO + [CH]1CCC1, 79.4
O-H: [O]C#CCC1CCC1 + [H] (hydrogen atom), 70.9

N#Cc1cscc1Br

C-C: [C]#N + Brc1[c]csc1, 135.9
C-H: N#Cc1cs[c]c1Br + [H] (hydrogen atom), 119.9
C-H: N#Cc1[c]scc1Br + [H] (hydrogen atom), 119.4
C-Br: N#Cc1[c]csc1 + [Br] (bromine atom), 83.4

CBC(=O)OC

C-B: [CH3] (methyl radical) + [BH]C(=O)OC, 104.0
B-H: C[B]C(=O)OC + [H] (hydrogen atom), 102.1
C-B: [BH]C + CO[C]=O, 100.8
C-H: [CH2]OC(=O)BC + [H] (hydrogen atom), 99.4
C-H: [CH2]BC(=O)OC + [H] (hydrogen atom), 95.0
C-O: CB[C]=O + C[O] (methoxy radical), 72.3

S=CCCl

C-H: S=[C]CCl + [H] (hydrogen atom), 92.9
C-C: [CH]=S + [CH2]Cl, 81.4
C-H: S=C[CH]Cl + [H] (hydrogen atom), 77.2
C-Cl: [CH2]C=S + [Cl] (chlorine atom), 62.6

Oc1nnns1

C-O: [OH] (hydroxyl radical) + [c]1nnns1, 115.7
O-H: [O]c1nnns1 + [H] (hydrogen atom), 92.1